Bond dissociation enthalpy by substituent (calculated, isolated molecules, 298.15 K, ±2 kJ/mol)

| substituent | molecule | product | bond dissociation enthalpy (kJ/mol) |
| --- | --- | --- | --- |
| hydroxy | OCCCCCO | [CH2]O + [CH2]CCCO | 364 |
| methylsulfonyl | CS(=O)(=O)CCCCCO | [CH2]S(C)(=O)=O + [CH2]CCCO | 391 |
| trifluoromethyl | OCCCCCC(F)(F)F | [CH2]CCCO + [CH2]C(F)(F)F | 391 |
| ethyl | CCCCCCCO | [CH2]CC + [CH2]CCCO | 371 |
| dimethylamino | CN(C)CCCCCO | [CH2]N(C)C + [CH2]CCCO | 343 |

| substituent | molecule | product | bond dissociation enthalpy (kJ/mol) |
| --- | --- | --- | --- |
| acetamido | CC(=O)Nc1ccc(C(C)=O)cc1 | CC(=O)Nc1c[c]c(C(C)=O)cc1 + [H] | 471 |
| carbamoyl | CC(=O)c1ccc(C(N)=O)cc1 | CC(=O)c1[c]cc(C(N)=O)cc1 + [H] | 469 |
| trifluoromethyl | CC(=O)c1ccc(C(F)(F)F)cc1 | CC(=O)c1[c]cc(C(F)(F)F)cc1 + [H] | 470 |
| formyl | CC(=O)c1ccc(C=O)cc1 | CC(=O)c1[c]cc(C=O)cc1 + [H] | 469 |
| methoxy | COc1ccc(C(C)=O)cc1 | COc1c[c]c(C(C)=O)cc1 + [H] | 467 |

| substituent | molecule | product | bond dissociation enthalpy (kJ/mol) |
| --- | --- | --- | --- |
| methylsulfonyl | CS(=O)(=O)c1cccc(S(=O)(=O)NCF)c1 | CS(=O)(=O)c1cccc(S(=O)(=O)N[CH]F)c1 + [H] | 420 |
| carboxy | O=C(O)c1cccc(S(=O)(=O)NCF)c1 | O=C(O)c1cccc(S(=O)(=O)N[CH]F)c1 + [H] | 419 |
| acetoxy | CC(=O)Oc1cccc(S(=O)(=O)NCF)c1 | CC(=O)Oc1cccc(S(=O)(=O)N[CH]F)c1 + [H] | 418 |
| H | O=S(=O)(NCF)c1ccccc1 | O=S(=O)(N[CH]F)c1ccccc1 + [H] | 418 |
| hydroxymethyl | O=S(=O)(NCF)c1cccc(CO)c1 | O=S(=O)(N[CH]F)c1cccc(CO)c1 + [H] | 418 |